## Reaction thermochemistry (computed, isolated molecules, 298.15 K, ±5 kJ/mol)

reaction: heat of reaction (kJ/mol), ΔG (kJ/mol)
CP(C)c1cc(S(=O)(=O)Nc2cccc(Br)c2)ccc1CCO + chlorine (ClCl) ⇌ CP(C)c1c(CCO)ccc(S(=O)(=O)Nc2cccc(Br)c2)c1Cl + hydrogen chloride (Cl): -85.5, -83.1
CP(C)c1cc(S(=O)(=O)Nc2cccc(Br)c2)ccc1CCO + nitric acid (O[N+](=O)[O-]) ⇌ CP(C)c1cc(S(=O)(=O)Nc2cc(Br)ccc2[N+](=O)[O-])ccc1CCO + water (O): -117.7, -107.8
CP(C)c1cc(S)c2c(NC(CN)c3cnc(N)o3)c[nH]c2c1 + chlorine (ClCl) ⇌ CP(C)c1cc(S)c2c(NC(CN)c3oc(N)nc3Cl)c[nH]c2c1 + hydrogen chloride (Cl): -113.6, -110.4
CP(C)c1cc(S)c2c(NC(CN)c3cnc(N)o3)c[nH]c2c1 + chlorine (ClCl) ⇌ CP(CCl)c1cc(S)c2c(NC(CN)c3cnc(N)o3)c[nH]c2c1 + hydrogen chloride (Cl): -109.2, -105.4
CP(C)c1cc2ccc(NN)c(C(C)(C)C)c2[nH]1 + nitric acid (O[N+](=O)[O-]) ⇌ CP(C)c1cc2cc([N+](=O)[O-])c(NN)c(C(C)(C)C)c2[nH]1 + water (O): -116.7, -108.4
CP(C)c1cc2ccc(NN)c(C(C)(C)C)c2[nH]1 + chlorine (ClCl) ⇌ CP(CCl)c1cc2ccc(NN)c(C(C)(C)C)c2[nH]1 + hydrogen chloride (Cl): -109.0, -103.3
CP(C)c1cc[nH]c1 + nitric acid (O[N+](=O)[O-]) ⇌ CP(C)c1c[nH]cc1[N+](=O)[O-] + water (O): -127.2, -118.3
CP(C)c1cc[nH]c1 + nitric acid (O[N+](=O)[O-]) ⇌ CP(C)c1cc[nH]c1[N+](=O)[O-] + water (O): -130.3, -121.3
CP(C)c1ccc(CCO)cc1 + chlorine (ClCl) ⇌ CP(CCl)c1ccc(CCO)cc1 + hydrogen chloride (Cl): -108.9, -105.5
CP(C)c1ccc(CCO)cc1 + chlorine (ClCl) ⇌ CP(C)c1ccc(CC(O)Cl)cc1 + hydrogen chloride (Cl): -143.0, -138.1
CP(C)c1ccc(Cc2ccc3nn[nH]c3c2)c2ccccc12 + nitric acid (O[N+](=O)[O-]) ⇌ CP(C)c1ccc(Cc2ccc3nn[nH]c3c2)c2cc([N+](=O)[O-])ccc12 + water (O): -127.6, -120.6
CP(C)c1ccc(Cc2ccc3nn[nH]c3c2)c2ccccc12 + chlorine (ClCl) ⇌ CP(C)c1ccc(C(Cl)c2ccc3nn[nH]c3c2)c2ccccc12 + hydrogen chloride (Cl): -111.3, -107.7